Binding of pairs of molecules, calculated (gas phase, best geometry found, against the relaxed molecules far apart, ±0.004 eV):

| pair | energy gained on contact (eV) | closest contact |
| --- | --- | --- |
| N=C=NCF with CCO (ethanol) | 0.285 | H···O 1.90 Å |